Calculated reaction enthalpies from bond strengths (gas phase, 298.15 K, bond dissociation enthalpies in kcal/mol, from a machine-learned potential, ±0.6 kcal/mol):

O=S(=O)(Nc1nnon1)c1ccccc1 + chloromethane, CCl → methane, C + O=S(=O)(Nc1nnon1)c1ccc(Cl)cc1: ΔH -4.5 kcal/mol
  broken: H-C in O=S(=O)(Nc1nnon1)c1ccccc1 113.2, C-Cl in chloromethane, CCl 83.6
  formed: H-C in methane, C 104.7, C-Cl in O=S(=O)(Nc1nnon1)c1ccc(Cl)cc1 96.6

CC(=O)Oc1ccnc(C#N)c1 + chlorine, ClCl → CC(=O)Oc1cc(Cl)nc(C#N)c1 + hydrogen chloride, Cl: ΔH -29.1 kcal/mol
  broken: C-H in CC(=O)Oc1ccnc(C#N)c1 108.7, Cl-Cl in chlorine, ClCl 57.8
  formed: C-Cl in CC(=O)Oc1cc(Cl)nc(C#N)c1 92.6, H-Cl in hydrogen chloride, Cl 103.0

Nc1nc(Cl)ns1 + water, O → hydroxylamine, NO + Clc1ncsn1: ΔH 51.9 kcal/mol
  broken: N-C in Nc1nc(Cl)ns1 110.3, O-H in water, O 118.6
  formed: N-O in hydroxylamine, NO 63.6, C-H in Clc1ncsn1 113.4